## Enthalpies of homolysis, computed (isolated molecules, 298.15 K, machine-learned potential, ±0.02 eV)

### Sc1nc(C2CC2)c[nH]1

bond: radicals formed | enthalpy of homolysis (eV)
- S-H: [S]c1nc(C2CC2)c[nH]1 + [H] (hydrogen atom) | 3.141
- N-H: SC1=NC(C2CC2)=C[N]1 + [H] (hydrogen atom) | 3.541
- C-S: [SH] (sulfanyl radical) + [c]1nc(C2CC2)c[nH]1 | 3.897
- C-H: Sc1nc([C]2CC2)c[nH]1 + [H] (hydrogen atom) | 4.290
- C-H: Sc1nc(C2[CH]C2)c[nH]1 + [H] (hydrogen atom) | 4.703
- C-C: Sc1n[c]c[nH]1 + [CH]1CC1 | 5.127
- C-H: Sc1nc(C2CC2)[c][nH]1 + [H] (hydrogen atom) | 5.190

### Sc1nc(Cl)c[nH]1

- S-H: [S]c1nc(Cl)c[nH]1 + [H] (hydrogen atom) | 3.275
- N-H: SC1=NC(Cl)=C[N]1 + [H] (hydrogen atom) | 3.660
- C-S: [SH] (sulfanyl radical) + Clc1c[nH][c]n1 | 3.991
- C-Cl: Sc1n[c]c[nH]1 + [Cl] (chlorine atom) | 4.340
- C-H: Sc1nc(Cl)[c][nH]1 + [H] (hydrogen atom) | 5.277

### Sc1ncc[nH]1

- S-H: [S]c1ncc[nH]1 + [H] (hydrogen atom) | 3.290
- N-H: SC1=NC=C[N]1 + [H] (hydrogen atom) | 3.781
- C-S: [SH] (sulfanyl radical) + [c]1ncc[nH]1 | 3.970
- C-H: Sc1n[c]c[nH]1 + [H] (hydrogen atom) | 5.113
- C-H: Sc1nc[c][nH]1 + [H] (hydrogen atom) | 5.204

### c1ccc(-c2c[nH]c(-c3ccccc3)n2)cc1

- N-H: C1=C(c2ccccc2)N=C(c2ccccc2)[N]1 + [H] (hydrogen atom) | 3.670
- C-H: [c]1ccccc1-c1nc(-c2ccccc2)c[nH]1 + [H] (hydrogen atom) | 4.825
- C-H: [c]1ccccc1-c1c[nH]c(-c2ccccc2)n1 + [H] (hydrogen atom) | 4.857
- C-H: [c]1cccc(-c2c[nH]c(-c3ccccc3)n2)c1 + [H] (hydrogen atom) | 4.874
- C-H: [c]1cccc(-c2nc(-c3ccccc3)c[nH]2)c1 + [H] (hydrogen atom) | 4.887
- C-H: [c]1ccc(-c2c[nH]c(-c3ccccc3)n2)cc1 + [H] (hydrogen atom) | 4.894
- C-H: [c]1ccc(-c2nc(-c3ccccc3)c[nH]2)cc1 + [H] (hydrogen atom) | 4.902
- C-H: [c]1[nH]c(-c2ccccc2)nc1-c1ccccc1 + [H] (hydrogen atom) | 5.194
- C-C: [c]1ccccc1 (phenyl radical) + [c]1c[nH]c(-c2ccccc2)n1 | 5.416
- C-C: [c]1nc(-c2ccccc2)c[nH]1 + [c]1ccccc1 (phenyl radical) | 5.416

### c1ccc(-c2c[nH]cn2)cc1

- N-H: C1=NC(c2ccccc2)=C[N]1 + [H] (hydrogen atom) | 3.927
- C-H: [c]1ccccc1-c1c[nH]cn1 + [H] (hydrogen atom) | 4.856
- C-H: [c]1cccc(-c2c[nH]cn2)c1 + [H] (hydrogen atom) | 4.875
- C-H: [c]1ccc(-c2c[nH]cn2)cc1 + [H] (hydrogen atom) | 4.894
- C-H: [c]1nc(-c2ccccc2)c[nH]1 + [H] (hydrogen atom) | 5.064
- C-H: [c]1[nH]cnc1-c1ccccc1 + [H] (hydrogen atom) | 5.202
- C-C: [c]1ccccc1 (phenyl radical) + [c]1c[nH]cn1 | 5.402